## Computed heats of reaction (gas phase, 298.15 K, machine-learned potential, ±4 kJ/mol)

reaction: reaction enthalpy (kJ/mol); ΔG (kJ/mol)
- CC(C)(C)c1ncccc1CO + C -> CC + CC(C)c1ncccc1CO: -2.1; -9.2
- CCC=CC(F)(F)F + C=CC=C -> CCC1CC=CCC1C(F)(F)F: -165.0; -100.6
- CC(C)c1cccc(C=CC[N+](=O)[O-])c1 + O[N+](=O)[O-] -> CC(C)c1cc(C=CC[N+](=O)[O-])ccc1[N+](=O)[O-] + O: -112.7; -105.4
- O=S1(=O)CCC=C1c1ccc(C(F)(F)F)cc1 + BrBr -> O=S1(=O)CCC(Br)C1(Br)c1ccc(C(F)(F)F)cc1: -80.4; -28.0